Calculated conformers (isolated molecules, atoms numbered as in the SMILES, hydrogens last, machine-learned potential, ±0.4 kJ/mol)

N[C@](B(O)O)([C@H](O)Oc1ccc2c(c1)CCN2)[C@@H](O)c1cnno1

| conformer | shape | ΔE (kJ/mol) |
| --- | --- | --- |
| 1 | H25-N1-C2-B3 -175°; N1-C2-B3-O4 -171°; C2-B3-O4-H27 -180°; C2-B3-O5-H28 4°; N1-C2-C6-O7 -173°; hydrogen bond O5-H···N1 2.26 Å; hydrogen bond O7-H···O4 2.02 Å; hydrogen bond O19-H···N1 2.27 Å | 0.0 |
| 2 | H25-N1-C2-B3 -141°; N1-C2-B3-O4 37°; C2-B3-O4-H27 -180°; C2-B3-O5-H28 -11°; N1-C2-C6-O7 -55°; hydrogen bond N1-H···O19 2.26 Å; hydrogen bond N1-H···O4 2.26 Å; hydrogen bond O19-H···O7 1.98 Å | 15.0 |
| 3 | H25-N1-C2-B3 -178°; N1-C2-B3-O4 14°; C2-B3-O4-H27 5°; C2-B3-O5-H28 -180°; N1-C2-C6-O7 58°; hydrogen bond O4-H···N1 2.21 Å | 30.6 |
| 4 | H25-N1-C2-B3 64°; N1-C2-B3-O4 177°; C2-B3-O4-H27 16°; C2-B3-O5-H28 -5°; N1-C2-C6-O7 -178°; hydrogen bond O4-H···O7 2.07 Å | 41.9 |

CC(C)c1nccc(CF)n1

| conformer | shape | ΔE (kJ/mol) |
| --- | --- | --- |
| 1 | C1-C2-C4-N5 60°; C7-C8-C9-F10 1° | 0.0 |
| 2 | C1-C2-C4-N5 118°; C7-C8-C9-F10 0° | 0.2 |

CC(C)CC(=O)Nc1cccc(C(C)(C)C)c1

| conformer | shape | ΔE (kJ/mol) |
| --- | --- | --- |
| 1 | C1-C2-C4-C5 173°; C2-C4-C5-O6 -57°; C4-C5-N7-C8 -179°; C5-N7-C8-C9 177°; C11-C12-C13-C14 -1° | 0.0 |
| 2 | C1-C2-C4-C5 64°; C2-C4-C5-O6 47°; C4-C5-N7-C8 -177°; C5-N7-C8-C9 178°; C11-C12-C13-C14 60° | 1.0 |
| 3 | C1-C2-C4-C5 66°; C2-C4-C5-O6 36°; C4-C5-N7-C8 -174°; C5-N7-C8-C9 -5°; C11-C12-C13-C14 -179° | 1.9 |
| 4 | C1-C2-C4-C5 -174°; C2-C4-C5-O6 53°; C4-C5-N7-C8 179°; C5-N7-C8-C9 -2°; C11-C12-C13-C14 -2° | 2.2 |
| 5 | C1-C2-C4-C5 57°; C2-C4-C5-O6 -104°; C4-C5-N7-C8 -176°; C5-N7-C8-C9 175°; C11-C12-C13-C14 0° | 3.2 |

FCC=C=CCC1CCC1

| conformer | shape | ΔE (kJ/mol) |
| --- | --- | --- |
| 1 | F1-C2-C3-C4 119°; C4-C5-C6-C7 112°; C5-C6-C7-C8 -173° | 0.0 |
| 2 | F1-C2-C3-C4 119°; C4-C5-C6-C7 120°; C5-C6-C7-C8 66° | 1.3 |
| 3 | F1-C2-C3-C4 119°; C4-C5-C6-C7 -116°; C5-C6-C7-C8 -66° | 1.4 |
| 4 | F1-C2-C3-C4 -118°; C4-C5-C6-C7 110°; C5-C6-C7-C8 51° | 3.9 |
| 5 | F1-C2-C3-C4 -1°; C4-C5-C6-C7 113°; C5-C6-C7-C8 -172° | 6.7 |

COc1ccc(C(=S)CC=O)cc1

| conformer | shape | ΔE (kJ/mol) |
| --- | --- | --- |
| 1 | C1-O2-C3-C4 0°; C5-C6-C7-S8 -166°; C6-C7-C9-C10 -85°; C7-C9-C10-O11 120° | 0.0 |
| 2 | C1-O2-C3-C4 -180°; C5-C6-C7-S8 164°; C6-C7-C9-C10 87°; C7-C9-C10-O11 -122° | 0.9 |

Nc1cccc(/C=C/c2ccco2)c1

| conformer | shape | ΔE (kJ/mol) |
| --- | --- | --- |
| 1 | H15-N1-C2-C3 -156°; C5-C6-C7-C8 3°; C7-C8-C9-C10 -179° | 0.0 |
| 2 | H15-N1-C2-C3 157°; C5-C6-C7-C8 179°; C7-C8-C9-C10 -180° | 0.1 |
| 3 | H15-N1-C2-C3 -157°; C5-C6-C7-C8 177°; C7-C8-C9-C10 -1° | 5.1 |
| 4 | H15-N1-C2-C3 27°; C5-C6-C7-C8 0°; C7-C8-C9-C10 -1° | 5.5 |